Conformers (calculated, gas phase, atoms numbered as in the SMILES, hydrogens last, ±0.1 kcal/mol):

**C=C[C@@H](N/C=C\CCl)NC(C)=O**

conformer: shape | ΔE (kcal/mol)
1: C1-C2-C3-N4 129°; C2-C3-N4-C5 -168°; C3-N4-C5-C6 166°; C5-C6-C7-Cl8 -70°; C2-C3-N9-C10 93° | 0.00
2: C1-C2-C3-N4 133°; C2-C3-N4-C5 -174°; C3-N4-C5-C6 -154°; C5-C6-C7-Cl8 67°; C2-C3-N9-C10 91° | 0.10
3: C1-C2-C3-N4 129°; C2-C3-N4-C5 -169°; C3-N4-C5-C6 152°; C5-C6-C7-Cl8 75°; C2-C3-N9-C10 94° | 0.93
4: C1-C2-C3-N4 111°; C2-C3-N4-C5 -73°; C3-N4-C5-C6 149°; C5-C6-C7-Cl8 83°; C2-C3-N9-C10 -69°; hydrogen bond N4-H···O12 2.21 Å | 1.17
5: C1-C2-C3-N4 -125°; C2-C3-N4-C5 -172°; C3-N4-C5-C6 10°; C5-C6-C7-Cl8 -110°; C2-C3-N9-C10 93° | 1.20

**C=C[C@@H](N/C=C/CCl)c1ccco1**

1: C1-C2-C3-N4 -7°; C2-C3-N4-C5 -85°; C3-N4-C5-C6 19°; C5-C6-C7-Cl8 110°; C2-C3-C9-C10 -17° | 0.00
2: C1-C2-C3-N4 135°; C2-C3-N4-C5 -81°; C3-N4-C5-C6 15°; C5-C6-C7-Cl8 -108°; C2-C3-C9-C10 15° | 0.46
3: C1-C2-C3-N4 13°; C2-C3-N4-C5 -169°; C3-N4-C5-C6 14°; C5-C6-C7-Cl8 -110°; C2-C3-C9-C10 115° | 0.78
4: C1-C2-C3-N4 -5°; C2-C3-N4-C5 -85°; C3-N4-C5-C6 17°; C5-C6-C7-Cl8 110°; C2-C3-C9-C10 114° | 0.88
5: C1-C2-C3-N4 -117°; C2-C3-N4-C5 -171°; C3-N4-C5-C6 -153°; C5-C6-C7-Cl8 -112°; C2-C3-C9-C10 -112° | 0.91

**C=C[C@@H](N/C=C\CCl)c1ccco1**

1: C1-C2-C3-N4 -115°; C2-C3-N4-C5 -166°; C3-N4-C5-C6 -162°; C5-C6-C7-Cl8 70°; C2-C3-C9-C10 -110° | 0.00
2: C1-C2-C3-N4 10°; C2-C3-N4-C5 -164°; C3-N4-C5-C6 -163°; C5-C6-C7-Cl8 69°; C2-C3-C9-C10 -120° | 0.33
3: C1-C2-C3-N4 116°; C2-C3-N4-C5 177°; C3-N4-C5-C6 163°; C5-C6-C7-Cl8 -70°; C2-C3-C9-C10 121° | 1.53
4: C1-C2-C3-N4 -13°; C2-C3-N4-C5 177°; C3-N4-C5-C6 161°; C5-C6-C7-Cl8 -69°; C2-C3-C9-C10 117° | 2.17

**C=C[C@@H](N/C=C/CF)C(=C)C**

1: C1-C2-C3-N4 10°; C2-C3-N4-C5 -173°; C3-N4-C5-C6 13°; C5-C6-C7-F8 111°; C2-C3-C9-C10 100° | 0.00
2: C1-C2-C3-N4 -15°; C2-C3-N4-C5 -179°; C3-N4-C5-C6 150°; C5-C6-C7-F8 -108°; C2-C3-C9-C10 110° | 0.46
3: C1-C2-C3-N4 124°; C2-C3-N4-C5 -177°; C3-N4-C5-C6 151°; C5-C6-C7-F8 112°; C2-C3-C9-C10 115° | 0.76
4: C1-C2-C3-N4 142°; C2-C3-N4-C5 -77°; C3-N4-C5-C6 15°; C5-C6-C7-F8 111°; C2-C3-C9-C10 127° | 0.89
5: C1-C2-C3-N4 -5°; C2-C3-N4-C5 74°; C3-N4-C5-C6 -156°; C5-C6-C7-F8 107°; C2-C3-C9-C10 -13° | 1.09